**House of single atoms of O and P, P8O8, calculated**

Start (Å):
O -3.59 0.03 0.01
P -1.83 -0.05 0.06
O -0.30 0.05 -0.02
P 1.49 0.11 0.02
O 3.09 -0.04 0.01
P 3.57 1.15 -0.15
O 3.53 2.85 0.04
P 3.60 4.43 0.07
O 2.52 5.66 -0.08
P 1.33 6.87 0.05
O 0.12 8.07 0.01
P -0.92 7.26 0.00
O -2.13 6.01 0.04
P -3.31 4.82 0.01
O -3.58 3.36 -0.07
P -3.60 1.68 -0.06

Relaxed: P8O8
Energy released: 536 kcal/mol, ±2%

Relaxed positions (Å):
O (-2.70, 1.34, 1.58); P (-0.45, 3.30, 1.04); O (1.12, 3.08, 0.86); P (1.00, -0.26, -0.39); O (1.85, -0.12, -1.85); P (0.86, 1.21, -1.94); O (1.91, 2.41, -1.43); P (2.06, 3.63, -0.41); O (0.98, 4.71, -1.02); P (-0.62, 5.47, 1.60); O (-0.49, 5.80, 3.03); P (-1.42, 6.71, 0.16); O (-1.25, 5.77, -1.22); P (-0.51, 4.42, -1.65); O (-1.04, 3.38, -0.45); P (-1.29, 1.40, 2.05)

Heated to 2200 K, 1.5 ps at each temperature: P6O7 and P2O


**Ladder of single atoms of C and F, C9F8**

Start (Å):
C (0.04, -0.06, 0.01); C (-0.02, 1.31, 0.01); C (-0.03, 2.47, 0.00); C (0.01, 3.72, 0.04); C (-0.04, 4.97, 0.10); C (-0.02, 6.34, 0.06); C (0.03, 7.41, -0.10); F (2.65, -0.01, 0.04); F (2.60, 1.16, -0.02); F (2.63, 2.52, 0.07); F (2.58, 3.72, -0.07); F (2.53, 5.08, 0.06); F (2.50, 6.27, 0.08); F (2.64, 7.39, -0.05); C (1.35, 1.45, 0.04); F (1.25, 3.85, 0.01); C (1.31, 6.37, 0.11)

Relaxed: C9F4, F2 (fluorine) and 2 F
Energy released: 7238 kJ/mol, ±2%

Relaxed positions (Å):
C -1.95 1.49 0.14
C -1.33 2.59 -0.34
C 0.06 2.19 -0.00
C 1.24 2.73 0.28
C 1.49 4.12 0.34
C 1.68 5.32 0.38
C 1.91 6.71 0.42
F 0.33 -2.78 -0.69
F -0.38 -0.04 -0.92
F 5.06 1.06 -0.56
F 5.23 2.44 -0.32
F 3.19 7.11 0.56
F 1.01 8.90 0.35
F 1.89 11.63 0.03
C -0.66 0.95 -0.12
F 2.28 1.94 0.56
C 0.94 7.61 0.33


**Pair of linked rings of single atoms of C and O, C12O12**

Start (Å):
C (2.51, -0.06, -0.07); O (2.04, 1.17, 0.02); O (1.18, 2.05, -0.13); O (0.03, 2.30, -0.00); O (-1.21, 2.16, -0.01); C (-1.99, 1.18, 0.01); C (-2.31, -0.01, 0.02); O (-2.05, -1.17, 0.07); C (-1.17, -2.20, 0.03); O (0.02, -2.35, 0.07); C (1.16, -1.96, -0.02); O (2.02, -1.12, -0.03); O (4.87, -0.06, 0.06); O (4.49, 0.02, 1.26); C (3.62, -0.08, 2.03); O (2.37, 0.05, 2.29); O (1.24, 0.07, 2.26); C (0.34, 0.02, 1.19); C (0.11, 0.05, 0.08); C (0.47, -0.03, -1.19); C (1.22, -0.07, -2.00); C (2.47, 0.04, -2.38); C (3.63, 0.07, -1.95); O (4.46, 0.01, -1.21)

Relaxed: C6O3, C3O2, 2 CO2 (carbon dioxide), CO and O2
Energy released: 5523 kJ/mol, ±2%

Heated to 2200 K, 1.5 ps at each temperature: C5O2, C2O, 2 CO2 (carbon dioxide), 3 CO and O2


**Spring of single atoms of C, C25**

Start (Å):
C (2.09, 0.05, -0.15); C (1.48, 1.19, 0.14); C (0.54, 1.97, 0.54); C (-0.80, 2.00, 0.78); C (-1.80, 1.04, 1.15); C (-2.16, -0.13, 1.44); C (-1.63, -1.28, 1.71); C (-0.43, -2.15, 1.87); C (1.01, -1.79, 2.17); C (1.90, -0.90, 2.55); C (1.93, 0.50, 2.79); C (1.39, 1.50, 3.14); C (0.19, 1.96, 3.41); C (-1.11, 1.79, 3.66); C (-1.99, 0.77, 3.97); C (-1.95, -0.55, 4.11); C (-1.25, -1.61, 4.53); C (-0.02, -2.08, 4.64); C (1.16, -1.76, 5.13); C (2.01, -0.64, 5.37); C (1.78, 0.66, 5.53); C (1.12, 1.66, 5.86); C (-0.15, 2.07, 6.13); C (-1.26, 1.56, 6.28); C (-2.24, 0.42, 6.80)

Relaxed: C25
Energy released: 15.9 eV, ±2%


**Stick-man of single atoms of Cl and Na, Na9Cl9**

Start (Å):
Na 1.20 2.10 0.10
Na -1.22 2.14 -0.02
Na -2.48 -0.05 0.04
Na -1.26 -2.06 0.06
Na 1.27 -2.10 -0.01
Cl -0.08 -4.95 0.01
Cl -0.01 -7.43 -0.01
Cl -0.02 -9.98 -0.12
Na -5.78 -1.07 0.02
Na -3.84 -2.24 -0.08
Na 4.00 -1.56 -0.17
Na 5.76 0.02 0.06
Cl -4.09 -16.53 0.03
Cl -2.93 -14.74 0.03
Cl -1.84 -12.80 0.01
Cl 1.77 -12.84 -0.08
Cl 3.03 -14.61 -0.05
Cl 4.09 -16.47 -0.02

Relaxed: Na9Cl9
Energy released: 2347 kJ/mol, ±2%

Relaxed positions (Å):
Na (6.92, -2.65, 0.20); Na (2.40, -5.15, -0.01); Na (-1.25, -6.09, 0.32); Na (1.43, -8.63, 0.91); Na (5.84, -6.08, 0.44); Cl (4.62, -3.77, -0.10); Cl (3.65, -7.50, 0.49); Cl (-1.10, -8.71, 1.10); Na (-6.38, -6.74, 0.60); Na (-3.67, -8.60, 1.36); Na (9.29, -5.09, 0.87); Na (10.15, -1.69, 0.65); Cl (-6.96, -5.44, -3.39); Cl (-5.59, -5.58, -1.94); Cl (-3.88, -6.03, 0.49); Cl (-6.19, -8.95, 1.83); Cl (-5.98, -9.24, -1.02); Cl (-5.76, -9.21, -3.02)

Heated to 2200 K, 1.5 ps at each temperature: Na8Cl8 and NaCl


**Tree of single atoms of C, H, N and O, C3H3N3O3**

Start (Å):
C (0.02, 0.09, 0.08); N (0.02, 1.29, 0.02); O (0.04, 2.49, -0.02); H (-0.02, 3.81, 0.04); C (-0.05, 5.15, -0.03); N (-0.01, 6.43, -0.06); O (-2.78, 2.70, 0.11); H (-1.46, 2.26, 0.01); C (1.42, 2.25, -0.14); N (2.77, 2.75, 0.06); O (-1.77, 5.02, 0.13); H (1.83, 5.10, 0.02)

Relaxed: C2N2O, CH2NO and HO
Energy released: 373 kcal/mol, ±2%

Relaxed positions (Å):
C (-0.53, -1.00, 0.09); N (-0.23, 0.14, -0.03); O (-0.17, 1.47, -0.18); H (1.63, 4.82, -0.20); C (0.57, 5.11, -0.12); N (0.37, 6.47, -0.13); O (-3.00, 3.22, 0.31); H (-2.18, 3.71, 0.11); C (1.07, 1.90, -0.15); N (2.15, 2.31, -0.13); O (-0.32, 4.29, -0.12); H (0.64, 6.90, 0.76)

Heated to 2200 K, 1.5 ps at each temperature: CH3NO2 and C2N2O